## Calculated tautomers (gas phase, 298.15 K, from a machine-learned potential, ±1.9 kJ/mol)

tautomer A	tautomer B	ΔH (A to B) (kJ/mol)	ΔG (A to B) (kJ/mol)
OC(=CC1CC1)OCBr	O=C(CC1CC1)OCBr	-96.7	-98.3
OC(=CC1CC1)OCC(F)(F)F	O=C(CC1CC1)OCC(F)(F)F	-104.7	-107.0
OCCOC(O)=CC1CC1	O=C(CC1CC1)OCCO	-105.0	-102.0